Distorted molecules: calculated forces (kcal/mol/Å, ±0.2) and positions (Å); atoms in the order of the SMILES, hydrogens last

CC(=O)NCC(=O)CP(=O)(O)O:

Energy above the relaxed shape: 9.0 kcal/mol

22
forces, positions
C -4.6 -29.1 -16.2 2.218 -2.638 -0.047
C -11.1 -7.9 50.1 1.104 -1.665 -0.128
O -0.3 9.2 -12.3 0.467 -1.440 0.914
N 63.1 -23.6 -67.5 0.799 -1.115 -1.290
C -33.7 16.6 11.3 -0.115 -0.057 -1.388
C 17.8 -7.0 1.8 0.360 1.178 -0.613
O -10.8 -1.4 -1.9 1.544 1.377 -0.437
C -34.3 16.1 -49.7 -0.692 2.089 -0.085
P -6.9 -44.4 -18.3 -1.840 1.308 1.053
O 28.1 24.5 20.9 -2.866 0.465 0.369
O 17.3 14.3 4.8 -2.396 2.512 1.874
O 1.1 -18.7 -9.5 -0.888 0.620 2.100
H 2.4 9.3 1.4 1.831 -3.563 0.400
H 5.7 2.9 -4.0 2.593 -2.924 -1.023
H 7.8 6.7 7.3 3.014 -2.265 0.563
H -40.6 11.7 42.6 1.510 -1.281 -2.078
H 12.9 6.8 -9.0 -1.107 -0.376 -0.991
H -3.5 -0.8 -2.0 -0.226 0.238 -2.428
H 19.5 -13.5 30.0 -1.333 2.446 -0.982
H 8.3 10.9 11.6 -0.240 2.964 0.325
H -30.0 0.4 4.3 -3.328 2.436 1.956
H -8.1 17.2 4.4 -0.445 -0.211 1.743

O=N[C@@H](CCO)[C@H]1CO1:

Energy above the relaxed shape: 169.3 kcal/mol

18
forces, positions
O 66.2 -12.3 -130.6 -1.406 -2.091 1.989
N -63.3 -25.0 128.7 -0.704 -2.055 0.725
C -31.9 67.5 -92.0 -0.299 -0.720 0.610
C 0.9 -24.2 -47.1 1.210 -0.475 0.716
C -178.1 -33.2 112.0 1.842 0.910 0.092
O -28.0 -49.0 -152.5 0.965 2.038 0.907
C 357.4 -318.0 80.1 -0.781 -0.161 -0.983
C -409.0 50.0 -66.2 -1.938 0.199 -1.211
O 12.3 178.5 -17.0 -0.858 1.018 -1.421
H 23.7 28.9 19.6 -1.065 -0.238 1.201
H 31.8 7.8 37.6 1.245 -0.519 1.762
H -25.5 43.1 17.4 1.778 -1.420 0.281
H -3.2 22.1 -72.5 1.876 0.757 -0.908
H 132.2 15.6 56.1 2.648 0.814 0.606
H 63.8 8.7 84.1 0.190 2.065 0.086
H -45.4 24.4 39.0 -0.088 -0.852 -1.727
H 51.2 -3.0 -46.1 -2.731 0.419 -0.312
H 45.0 17.9 49.4 -2.611 -0.112 -2.168